Enthalpies of isomers (calculated, gas phase, 298.15 K)

C9H13N5O (±1 kJ/mol):

| isomer | relative enthalpy (kJ/mol) |
| --- | --- |
| CO[C@@]12C[C@@H](/N=C\c3nnn[nH]3)C[C@@H]1C2 | 28 |
| CO[C@@]12C[C@@H](/N=C/c3nnn[nH]3)C[C@@H]1C2 | 0 |

C7H10OS (±0.8 kJ/mol):

| isomer | relative enthalpy (kJ/mol) |
| --- | --- |
| O=C[C@@H](/C=C/S)C1CC1 | 5 |
| O=C[C@@H](/C=C\S)C1CC1 | 0 |

C5H8F3N (±1.7 kJ/mol):

| isomer | relative enthalpy (kJ/mol) |
| --- | --- |
| C/N=C(\CCF)C(F)F | 100 |
| C=CCNCC(F)(F)F | 72 |
| CC/N=C/CC(F)(F)F | 27 |
| C/N=C(\C)CC(F)(F)F | 24 |
| FC(F)(F)[C@@H]1CCNC1 | 0 |

C10H20O2S (±1 kJ/mol):

| isomer | relative enthalpy (kJ/mol) |
| --- | --- |
| CC(C)(C)[C@@]1(CCO)CO[C@H](S)C1 | 1 |
| CC(C)(C)[C@@]1(CCO)CO[C@@H](S)C1 | 0 |

C18H21NO2 (±1.3 kJ/mol):

| isomer | relative enthalpy (kJ/mol) |
| --- | --- |
| CCc1cccc(Cc2cccc([C@@H](/C=N\O)CO)c2)c1 | 7 |
| CCc1cccc(Cc2cccc([C@@H](/C=N/O)CO)c2)c1 | 0 |

C4H8N2O3 (±1.7 kJ/mol):

| isomer | relative enthalpy (kJ/mol) |
| --- | --- |
| NCCC(=O)C[N+](=O)[O-] | 383 |
| CC(=O)N(C)C[N+](=O)[O-] | 333 |
| CCNC(=O)C[N+](=O)[O-] | 320 |
| CCNC(=O)CON=O | 319 |
| NC(=O)CNC(=O)CO | 20 |
| NC(=O)CC(=O)NCO | 0 |